Conformers, calculated (gas phase, atoms numbered as in the SMILES, hydrogens last, ±0.1 kcal/mol)

NC(=O)CC(=S)S:

conformer: shape | energy above the lowest (kcal/mol)
1: H8-N1-C2-O3 170°; N1-C2-C4-C5 91°; C2-C4-C5-S6 -119°; C4-C5-S7-H12 -6° | 0.00
2: H8-N1-C2-O3 167°; N1-C2-C4-C5 68°; C2-C4-C5-S6 -79°; C4-C5-S7-H12 -178° | 0.35
3: H8-N1-C2-O3 -9°; N1-C2-C4-C5 -65°; C2-C4-C5-S6 87°; C4-C5-S7-H12 176° | 0.36

OB(O)c1nccc(O)n1:

1: H11-O1-B2-O3 180°; O1-B2-O3-H12 180°; O1-B2-C4-N5 180°; C7-C8-O9-H15 180° | 0.00
2: H11-O1-B2-O3 0°; O1-B2-O3-H12 180°; O1-B2-C4-N5 -180°; C7-C8-O9-H15 -180°; hydrogen bond O3-H···N5 2.21 Å | 1.20
3: H11-O1-B2-O3 -180°; O1-B2-O3-H12 0°; O1-B2-C4-N5 179°; C7-C8-O9-H15 -180°; hydrogen bond O1-H···N10 2.24 Å | 2.72

C=C(/C=C/c1ccc(C#N)cc1)c1ccncc1:

1: C1-C2-C3-C4 172°; C3-C4-C5-C6 -172°; C1-C2-C13-C14 -55° | 0.00
2: C1-C2-C3-C4 -37°; C3-C4-C5-C6 -15°; C1-C2-C13-C14 -33° | 1.54
3: C1-C2-C3-C4 37°; C3-C4-C5-C6 -177°; C1-C2-C13-C14 33° | 1.59
4: C1-C2-C3-C4 26°; C3-C4-C5-C6 168°; C1-C2-C13-C14 -45° | 2.91

C=C(/C=C\c1ccc(C#N)cc1)c1ccncc1:

1: C1-C2-C3-C4 155°; C3-C4-C5-C6 -41°; C1-C2-C13-C14 136° | 0.00
2: C1-C2-C3-C4 -54°; C3-C4-C5-C6 -40°; C1-C2-C13-C14 -28° | 1.09
3: C1-C2-C3-C4 -65°; C3-C4-C5-C6 -40°; C1-C2-C13-C14 -154° | 2.29